Geometry (calculated, gas phase, Å, at the energy minimum)

20
C6H11N3
C -1.078 0.219 0.843
N -0.618 0.477 4.268
N -0.213 0.762 5.288
H -0.814 -1.166 -1.489
H 1.246 0.797 -2.589
C -0.581 0.572 2.027
C 1.161 -1.193 -0.671
H 1.995 -0.509 -0.497
H -0.396 0.589 -3.200
H -1.283 1.226 -1.014
H -1.929 -0.453 0.822
N -1.156 0.087 3.227
C -0.512 0.683 -0.459
C 0.008 -0.458 -1.340
C 0.429 0.081 -2.700
H 0.303 1.390 -0.276
H 1.522 -2.006 -1.301
H 0.272 1.236 2.121
H 0.866 -1.612 0.290
H 0.777 -0.721 -3.350

Structure: CC(C)C/C=C/N=[N+]=[N-]

20
C6H11N3
C -0.738 0.728 -0.880
H 1.920 1.449 0.137
H -1.797 -0.492 0.550
C -1.548 0.560 0.399
H -0.983 0.400 -3.014
N 1.990 -2.594 3.618
H -0.992 0.900 1.272
H -2.479 1.124 0.346
H 1.086 0.025 -1.772
C 1.502 0.458 0.258
H -0.500 1.790 -1.005
H -2.477 0.823 -2.173
N 1.337 -1.501 1.626
H 0.364 -1.104 -0.633
C -1.543 0.268 -2.088
N 1.717 -2.015 2.682
H -1.792 -0.791 -1.994
H 2.508 0.222 2.108
C 1.841 -0.202 1.367
C 0.582 -0.048 -0.805

Structure: CC(C)C/C=C\N=[N+]=[N-]

20
C6H11NO2
C -1.229 2.296 0.536
O 0.688 -3.847 -0.047
H -1.520 2.304 1.586
C -0.960 0.881 0.043
H -1.369 1.351 -2.029
C -0.585 0.884 -1.433
H -0.476 -1.889 0.664
C 0.357 -1.202 0.562
H -0.426 -0.124 -1.813
O 2.758 -3.459 -0.575
H -0.144 0.306 1.948
H -1.872 0.290 0.169
C 0.140 0.235 0.894
N 1.651 -3.107 -0.183
H -2.025 2.765 -0.041
H 1.070 0.796 0.771
H 2.428 -1.149 -0.027
C 1.512 -1.693 0.132
H 0.336 1.450 -1.588
H -0.333 2.911 0.430

Structure: CC(C)C/C=C/[N+](=O)[O-]

30
C9H20Si
H 4.297 0.544 0.102
C 3.350 0.068 0.362
H 3.173 -0.741 -0.348
H -1.979 -0.681 1.317
H -2.815 0.429 0.236
H 0.265 -0.026 1.754
C -3.749 -1.955 -0.426
H -0.662 0.835 -1.014
H 2.363 2.232 2.597
H 2.722 2.575 -1.636
C 1.801 2.054 -1.370
H 3.463 -0.376 1.353
Si 1.949 1.306 0.335
H 0.986 2.777 -1.419
H 1.509 3.399 1.590
H -2.263 -1.074 -1.687
C -2.329 -1.458 -0.664
H -1.386 -3.009 0.501
C 2.299 2.647 1.590
H -4.478 -1.159 -0.574
C -0.710 0.377 -0.028
H -3.854 -2.321 0.597
H -3.998 -2.775 -1.099
C -1.328 -2.596 -0.508
H -0.306 -2.257 -0.671
H -1.540 -3.401 -1.212
C -2.004 -0.304 0.291
C 0.358 0.450 0.778
H 1.622 1.291 -2.128
H 3.244 3.148 1.376

Structure: CC(C)C/C=C/[Si](C)(C)C

29
C13H15N
H -0.609 -1.580 2.127
H -2.309 0.575 0.712
H 2.343 1.041 -3.786
H -2.913 -2.382 2.973
H 3.596 3.426 -0.457
C 2.317 1.250 -2.726
C 3.820 3.151 -3.100
C 2.281 1.788 -0.004
C -2.813 -0.133 1.369
H -4.279 -2.404 1.860
C 1.537 0.711 -0.496
C -3.201 -2.544 1.932
H 2.269 1.996 1.058
C -0.167 -1.013 0.122
C 1.575 0.453 -1.872
H -0.403 -1.192 -0.923
H -2.767 -1.766 -0.012
H -3.887 0.034 1.290
H 1.030 -0.386 -2.280
C 3.047 2.328 -2.217
H 0.956 0.084 1.496
C -2.461 -1.573 1.022
C -0.949 -1.811 1.113
C 3.027 2.595 -0.849
N 4.445 3.816 -3.814
H -2.514 0.091 2.395
C 0.758 -0.101 0.444
H -0.755 -2.875 0.946
H -2.974 -3.579 1.678

Structure: CC(C)C/C=C/c1ccc(C#N)cc1

29
C13H15N
H -0.363 0.947 -0.472
H -2.430 -1.236 -1.109
H -0.907 2.359 -3.905
C -1.304 0.634 -0.928
H -2.122 0.427 -2.893
C -0.044 -1.090 1.390
C 2.005 -0.391 3.166
C -1.657 -0.760 -0.514
H -2.076 1.325 -0.573
C -1.104 -1.501 0.457
H 1.035 1.518 3.291
H -0.786 0.893 1.750
C -0.043 -0.078 -2.986
C 1.966 -1.674 2.616
H -0.066 2.621 -2.378
H 2.731 -2.391 2.877
H -1.437 -2.527 0.560
C 3.055 -0.029 4.072
C 0.945 -2.015 1.745
C -0.986 2.238 -2.825
C 1.012 0.535 2.845
H 0.913 -3.011 1.323
H 0.028 0.004 -4.071
C -0.003 0.183 1.968
H -0.172 -1.129 -2.731
C -1.184 0.776 -2.448
H 0.906 0.255 -2.561
N 3.903 0.265 4.805
H -1.813 2.855 -2.473

Structure: CC(C)C/C=C\c1ccc(C#N)cc1